Computed reaction energies (isolated molecules, 298.15 K, machine-learned potential, ±4 kJ/mol):

reaction: type; heat of reaction (kJ/mol); Gibbs energy of reaction (kJ/mol)
C=Cc1ccc2ccc(S(C)(=O)=O)nc2c1 + nitric acid (O[N+](=O)[O-]) -> C=Cc1ccc2ccc(S(C)(=O)=O)nc2c1[N+](=O)[O-] + water (O): nitration of the aromatic ring with nitric acid; -97; -92
C=Cc1ccc2ccc(S(C)(=O)=O)nc2c1 + hydrogen chloride (Cl) -> CS(=O)(=O)c1ccc2ccc(CCCl)cc2n1: addition of hydrogen chloride to the C=C bond; -51; -7
C=Cc1ccc2ccc(S(C)(=O)=O)nc2c1 + hydrogen bromide (Br) -> CS(=O)(=O)c1ccc2ccc(CCBr)cc2n1: addition of hydrogen bromide to the C=C bond; -60; -13
C=Cc1ccc2ccc(S(C)(=O)=O)nc2c1 + 1,3-butadiene (C=CC=C) -> CS(=O)(=O)c1ccc2ccc(C3CC=CCC3)cc2n1: Diels-Alder reaction with 1,3-butadiene; -157; -94
CC(=O)NCOC(=O)Cc1ccccc1 + methane (C) -> CC(=O)NCOC=O + ethylbenzene (CCc1ccccc1): exchange of groups with methane; 44; 28
CC(=O)NCOC(=O)Cc1ccccc1 + nitric acid (O[N+](=O)[O-]) -> CC(=O)NCOC(=O)Cc1ccccc1[N+](=O)[O-] + water (O): nitration of the aromatic ring with nitric acid; -117; -111
CC(=O)NCOC(=O)Cc1ccccc1 + chlorine (ClCl) -> CC(=O)NCOC(=O)Cc1ccccc1Cl + hydrogen chloride (Cl): chlorination of the aromatic ring; -122; -120
CC(=O)NCOC(=O)Cc1ccccc1 + nitric acid (O[N+](=O)[O-]) -> CC(=O)NCOC(=O)Cc1ccc([N+](=O)[O-])cc1 + water (O): nitration of the aromatic ring with nitric acid; -127; -121